Acidities, computed (gas phase, 298.15 K, from a machine-learned potential, ±0.5 kcal/mol)

C#CC(N)C(=O)NCCOC:

ion formed	atom	deprotonation enthalpy (kcal/mol)
C#CC(N)C(=O)[N-]CCOC	N	354.3
C#C[C-](N)C(=O)NCCOC	C	354.6
[C-]#CC(N)C(=O)NCCOC	C	363.9
C#CC([NH-])C(=O)NCCOC	N	372.3

COC(=O)CNC(=O)CC=O:

ion formed	atom	deprotonation enthalpy (kcal/mol)
COC(=O)CNC(=O)[CH-]C=O	C	334.8
COC(=O)C[N-]C(=O)CC=O	N	347.1
COC(=O)[CH-]NC(=O)CC=O	C	354.6

CS(=O)(=O)c1cc2ccccc2[nH]1:

ion formed	atom	deprotonation enthalpy (kcal/mol)
CS(=O)(=O)c1cc2ccccc2[n-]1	N	333.3
[CH2-]S(=O)(=O)c1cc2ccccc2[nH]1	C	357.7